Computed heats of reaction (gas phase, 298.15 K, ±0.8 kcal/mol)

reaction: type, reaction enthalpy (kcal/mol), ΔG (kcal/mol), log10 K
c1cc2c(cn1)SCN2CSc1ncnc2ccncc12 + ClCl -> ClC(Sc1ncnc2ccncc12)N1CSc2cnccc21 + Cl: chlorination of a saturated carbon, -26.3, -25.8, 18.9
c1cc2c(cn1)SCN2CSc1ncnc2ccncc12 + O[N+](=O)[O-] -> O=[N+]([O-])c1cncc2c1N(CSc1ncnc3ccncc13)CS2 + O: nitration of the aromatic ring with nitric acid, -23.8, -21.4, 15.7
c1cc2c(cn1)SCN2CSc1ncnc2ccncc12 + O[N+](=O)[O-] -> O=[N+]([O-])c1nc(SCN2CSc3cnccc32)c2cnccc2n1 + O: nitration of the aromatic ring with nitric acid, -25.9, -24.3, 17.8
c1cc2c(cn1)SCN2CSc1ncnc2ccncc12 + OO -> O=S1CN(CSc2ncnc3ccncc23)c2ccncc21 + O: oxidation of the sulfur atom with hydrogen peroxide, -45.4, -44.6, 32.7
c1cc2c(cn1)SCN2CSc1ncnc2ccncc12 + ClCl -> Clc1cncc2c1N(CSc1ncnc3ccncc13)CS2 + Cl: chlorination of the aromatic ring, -26.3, -24.9, 18.2
c1cc2c(cn1)SCN2CSc1ncnc2ccncc12 + ClCl -> ClC1Sc2cnccc2N1CSc1ncnc2ccncc12 + Cl: chlorination of a saturated carbon, -32.2, -31.6, 23.2
c1cc2c(cn1)SCN2CSc1ncnc2ccncc12 + OO -> O=S(CN1CSc2cnccc21)c1ncnc2ccncc12 + O: oxidation of the sulfur atom with hydrogen peroxide, -41.0, -39.9, 29.2
c1cc2c(cn1)SCN2CSc1ncnc2ccncc12 + ClCl -> Clc1nccc2ncnc(SCN3CSc4cnccc43)c12 + Cl: chlorination of the aromatic ring, -24.7, -24.1, 17.6
COCC(C=O)C=CC(=O)O + [H][H] -> COCC(C=O)CCC(=O)O: hydrogenation of the C=C bond, -30.5, -20.7, 15.2
COCC(C=O)C=CC(=O)O + O -> COCC(C=O)CC(O)C(=O)O: addition of water to the C=C bond, -10.4, 1.7, -1.2
COCC(C=O)C=CC(=O)O + NO -> COCC(C=CC(=O)O)C=NO + O: oxime formation, -12.6, -11.6, 8.5
COCC(C=O)C=CC(=O)O + C -> C=O + COCC(C)C=CC(=O)O: exchange of groups with methane, 8.9, 7.3, -5.3
COCC(C=O)C=CC(=O)O + CN -> CN=CC(C=CC(=O)O)COC + O: imine formation with methylamine, -4.6, -3.5, 2.6
COCC(C=O)C=CC(=O)O + Br -> COCC(C=O)CC(Br)C(=O)O: addition of hydrogen bromide to the C=C bond, -12.0, -1.4, 1.0
COCC(C=O)C=CC(=O)O + CO -> COCC(C=O)C=CC(=O)OC + O: esterification with methanol, -4.2, -3.6, 2.6
COCC(C=O)C=CC(=O)O + CN -> CNC(=O)C=CC(C=O)COC + O: condensation of the acid with methylamine, -6.9, -6.3, 4.6
c1ccc(-c2ccncc2)cc1 + O[N+](=O)[O-] -> O=[N+]([O-])c1cnccc1-c1ccccc1 + O: nitration of the aromatic ring with nitric acid, -24.3, -23.4, 17.1
c1ccc(-c2ccncc2)cc1 + ClCl -> Clc1cc(-c2ccccc2)ccn1 + Cl: chlorination of the aromatic ring, -30.9, -30.7, 22.5
c1ccc(-c2ccncc2)cc1 + O[N+](=O)[O-] -> O=[N+]([O-])c1cccc(-c2ccncc2)c1 + O: nitration of the aromatic ring with nitric acid, -29.9, -28.8, 21.1
c1ccc(-c2ccncc2)cc1 + ClCl -> Clc1cnccc1-c1ccccc1 + Cl: chlorination of the aromatic ring, -27.0, -26.9, 19.7
C#Cc1cccc(N(C)c2ccccc2)c1 + ClCl -> C#Cc1cccc(N(CCl)c2ccccc2)c1 + Cl: chlorination of a saturated carbon, -32.5, -32.0, 23.4
C#Cc1cccc(N(C)c2ccccc2)c1 + O[N+](=O)[O-] -> C#Cc1cc(N(C)c2ccccc2)cc([N+](=O)[O-])c1 + O: nitration of the aromatic ring with nitric acid, -30.6, -29.2, 21.4
C#Cc1cccc(N(C)c2ccccc2)c1 + C -> C#C + Cc1cccc(N(C)c2ccccc2)c1: exchange of groups with methane, 8.3, 7.5, -5.5
C#Cc1cccc(N(C)c2ccccc2)c1 + [H][H] -> C=Cc1cccc(N(C)c2ccccc2)c1: hydrogenation of the C#C bond to C=C, -40.8, -32.1, 23.5
C#Cc1cccc(N(C)c2ccccc2)c1 + ClCl -> C#Cc1ccc(Cl)c(N(C)c2ccccc2)c1 + Cl: chlorination of the aromatic ring, -28.3, -27.7, 20.3
C#Cc1cccc(N(C)c2ccccc2)c1 + ClCl -> C#Cc1cccc(N(C)c2ccccc2)c1Cl + Cl: chlorination of the aromatic ring, -27.3, -26.6, 19.5
C#Cc1cccc(N(C)c2ccccc2)c1 + O[N+](=O)[O-] -> C#Cc1cccc(N(C)c2cccc([N+](=O)[O-])c2)c1 + O: nitration of the aromatic ring with nitric acid, -31.1, -29.5, 21.6
CSc1ccncc1[N+](=O)[O-] + OO -> CS(=O)c1ccncc1[N+](=O)[O-] + O: oxidation of the sulfur atom with hydrogen peroxide, -53.4, -51.3, 37.6
CSc1ccncc1[N+](=O)[O-] + 3 [H][H] -> CSc1ccncc1N + 2 O: reduction of the nitro group with hydrogen, -118.3, -114.8, 84.2
CSc1ccncc1[N+](=O)[O-] + ClCl -> O=[N+]([O-])c1cnccc1SCCl + Cl: chlorination of a saturated carbon, -29.6, -28.1, 20.6
CSc1ccncc1[N+](=O)[O-] + O[N+](=O)[O-] -> CSc1cc([N+](=O)[O-])ncc1[N+](=O)[O-] + O: nitration of the aromatic ring with nitric acid, -25.6, -24.4, 17.9
CSc1ccncc1[N+](=O)[O-] + ClCl -> CSc1ccnc(Cl)c1[N+](=O)[O-] + Cl: chlorination of the aromatic ring, -27.5, -27.2, 19.9
CSc1ccncc1[N+](=O)[O-] + ClCl -> CSc1cc(Cl)ncc1[N+](=O)[O-] + Cl: chlorination of the aromatic ring, -29.5, -29.1, 21.3
CSc1ccncc1[N+](=O)[O-] + O[N+](=O)[O-] -> CSc1ccnc([N+](=O)[O-])c1[N+](=O)[O-] + O: nitration of the aromatic ring with nitric acid, -24.1, -22.1, 16.2